Conformers of FC(F)(F)[C@@H]1C=CCC[C@@H]1[C@@H]1CO1 (computed, gas phase, atoms numbered as in the SMILES, hydrogens last, ±0.4 kJ/mol):

conformer: shape | energy above the lowest (kJ/mol)
1: F1-C2-C5-C6 177°; C9-C10-C11-C12 136° | 0.0
2: F1-C2-C5-C6 71°; C9-C10-C11-C12 145° | 4.8
3: F1-C2-C5-C6 -170°; C9-C10-C11-C12 38° | 14.1
4: F1-C2-C5-C6 -66°; C9-C10-C11-C12 21° | 15.0
5: F1-C2-C5-C6 -70°; C9-C10-C11-C12 -102° | 21.4